Reaction thermochemistry (computed, gas phase, 298.15 K, from a machine-learned potential, ±3 kJ/mol):

reaction,type,heat of reaction (kJ/mol),ΔG (kJ/mol),log10 K
ethylamine (CCN) + COCC(C)N -> COCC(N)CCN + methane (C),reverse of the exchange of groups with methane,-12,-2,0.4
CCc1onc(N)c1Cl + hydrogen chloride (Cl) -> CCc1cc(N)no1 + chlorine (ClCl),reverse of the chlorination of the aromatic ring,111,109,-19.1
O=[N+]([O-])c1onnc1B(O)O + water (O) -> OB(O)c1conn1 + nitric acid (O[N+](=O)[O-]),reverse of the nitration of the aromatic ring with nitric acid,67,59,-10.4